**Proton affinities, calculated (isolated molecules, 298.15 K, ±1.9 kJ/mol)**

CC(=O)NC(C)(O)C#N:

ion formed: atom, proton affinity (kJ/mol)
CC(=[OH+])NC(C)(O)C#N: O, 837.5
CC(=O)NC(C)(O)C#[NH+]: N, 809.2

CC(C)C(C)(O)C#N:

CC(C)C(C)(O)C#[NH+]: N, 799.6
CC(C)C(C)([OH2+])C#N: O, 745.9

CC(O)(Br)C#N:

CC(O)(Br)C#[NH+]: N, 761.0
CC([OH2+])(Br)C#N: O, 679.4

CC(O)(C#N)B(O)O:

CC(O)(C#[NH+])B(O)O: N, 803.3
CC([OH2+])(C#N)B(O)O: O, 757.8
CC(O)(C#N)B(O)[OH2+]: O, 732.5